Bond dissociation enthalpies (calculated, isolated molecules, 298.15 K, machine-learned potential, ±2 kJ/mol)

**C1COC2CNC2C1**

| bond | radicals formed | bond dissociation enthalpy (kJ/mol) |
| --- | --- | --- |
| C-H | C1COC2CN[C]2C1 + hydrogen atom, [H] | 392 |
| N-H | C1COC2C[N]C2C1 + hydrogen atom, [H] | 395 |
| C-H | [CH]1NC2CCCOC12 + hydrogen atom, [H] | 397 |
| C-H | [CH]1CCC2NCC2O1 + hydrogen atom, [H] | 405 |
| C-H | C1CO[C]2CNC2C1 + hydrogen atom, [H] | 407 |
| C-H | [CH]1CCOC2CNC12 + hydrogen atom, [H] | 412 |
| C-H | [CH]1COC2CNC2C1 + hydrogen atom, [H] | 417 |

**C1COC2COCC2C1**

| bond | radicals formed | bond dissociation enthalpy (kJ/mol) |
| --- | --- | --- |
| C-H | [CH]1OCC2CCCOC12 + hydrogen atom, [H] | 392 |
| C-H | [CH]1OCC2OCCCC12 + hydrogen atom, [H] | 393 |
| C-H | [CH]1CCC2COCC2O1 + hydrogen atom, [H] | 404 |
| C-H | C1CO[C]2COCC2C1 + hydrogen atom, [H] | 407 |
| C-H | [CH]1CCOC2COCC12 + hydrogen atom, [H] | 409 |
| C-H | C1COC2COC[C]2C1 + hydrogen atom, [H] | 410 |
| C-H | [CH]1COC2COCC2C1 + hydrogen atom, [H] | 418 |